**Bond lengths and angles of NCO[C@@](NN)(C(=O)N[C@@H]1CCCO1)c1ccccc1, calculated (isolated molecules, atoms numbered as in the SMILES, hydrogens last)**

bond: length (Å)
N1-C2: 1.423
C2-O3: 1.438
O3-C4: 1.409
C4-N5: 1.453
N5-N6: 1.429
C4-C7: 1.544
C7=O8: 1.224
C7-N9: 1.343
N9-C10: 1.458
C10-C11: 1.539
C11-C12: 1.535
C12-C13: 1.518
C13-O14: 1.428
C4-C15: 1.525
C15:C16: 1.394
C16:C17: 1.392
C17:C18: 1.389
C18:C19: 1.391
C19:C20: 1.389
O14-C10: 1.408
C20:C15: 1.395

angle: value (degrees)
N1-C2-O3: 110.4
C2-O3-C4: 115.7
O3-C4-N5: 111.1
O3-C4-C7: 106.4
O3-C4-C15: 111.5
N5-C4-C7: 108.8
N5-C4-C15: 109.2
C7-C4-C15: 109.8
C4-N5-N6: 109.9
C4-C7-O8: 119.7
C4-C7-N9: 116.4
O8-C7-N9: 123.9
C7-N9-C10: 121.0
N9-C10-C11: 112.0